Acidities, calculated (gas phase, 298.15 K, from a machine-learned potential, ±0.5 kcal/mol)

**Cc1nc(N)c[nH]1**

ion formed: atom; deprotonation enthalpy (kcal/mol)
- Cc1nc(N)c[n-]1: N; 352.3
- Cc1nc([NH-])c[nH]1: N; 380.2

**C=CCCCCC(N)=O**

- C=CCCCCC([NH-])=O: N; 358.2
- C=CCCC[CH-]C(N)=O: C; 373.2

**CC(=O)NC1CCCCC1S(C)(=O)=O**

- CC(=O)[N-]C1CCCCC1S(C)(=O)=O: N; 347.2
- [CH2-]S(=O)(=O)C1CCCCC1NC(C)=O: C; 356.6
- CC(=O)NC1CCCC[C-]1S(C)(=O)=O: C; 359.2
- [CH2-]C(=O)NC1CCCCC1S(C)(=O)=O: C; 363.5

**C#Cc1ccc(Cl)s1**

- [C-]#Cc1ccc(Cl)s1: C; 363.8

**Cc1nnc(C=NO)[nH]1**

- Cc1nnc(C=NO)[n-]1: N; 325.9
- Cc1nnc(C=N[O-])[nH]1: O; 345.8

**CC1CCC(N)CC1**

- CC1CCC([NH-])CC1: N; 394.7

**O=[N+]([O-])N1CCN(O)CC1**

- O=[N+]([O-])N1CCN([O-])CC1: O; 361.8

**CC(CO)c1cccs1**

- CC(C[O-])c1cccs1: O; 367.0

**CC(C)(C)CNC(=O)OCC=O**

- CC(C)(C)C[N-]C(=O)OCC=O: N; 350.3
- CC(C)(C)CNC(=O)O[CH-]C=O: C; 359.7

**CC(=O)OCC(=O)OC(C)=O**

- [CH2-]C(=O)OC(=O)COC(C)=O: C; 349.6
- CC(=O)O[CH-]C(=O)OC(C)=O: C; 350.5
- [CH2-]C(=O)OCC(=O)OC(C)=O: C; 355.9

**CNCOc1cc(C(F)(F)F)c[nH]1**

- CNCOc1cc(C(F)(F)F)c[n-]1: N; 336.8